Computed conformers of CNc1nc(/C=C/Oc2nnoc2NC(=O)c2nn[nH]n2)no1 (gas phase, atoms numbered as in the SMILES, hydrogens last, ±0.1 kcal/mol):

| conformer | shape | ΔE (kcal/mol) |
| --- | --- | --- |
| 1 | C1-N2-C3-N4 13°; N4-C5-C6-C7 0°; C6-C7-O8-C9 -174°; C7-O8-C9-N10 17°; O12-C13-N14-C15 132° | 0.00 |
| 2 | C1-N2-C3-N4 12°; N4-C5-C6-C7 -1°; C6-C7-O8-C9 0°; C7-O8-C9-N10 -79°; O12-C13-N14-C15 -4° | 0.35 |
| 3 | C1-N2-C3-N4 -13°; N4-C5-C6-C7 -1°; C6-C7-O8-C9 3°; C7-O8-C9-N10 -112°; O12-C13-N14-C15 -7° | 0.50 |
| 4 | C1-N2-C3-N4 167°; N4-C5-C6-C7 1°; C6-C7-O8-C9 -179°; C7-O8-C9-N10 -24°; O12-C13-N14-C15 -8° | 1.25 |
| 5 | C1-N2-C3-N4 -166°; N4-C5-C6-C7 171°; C6-C7-O8-C9 -14°; C7-O8-C9-N10 130°; O12-C13-N14-C15 149° | 1.55 |